**Enthalpies of homolysis (calculated, isolated molecules, 298.15 K, from a machine-learned potential, ±0.5 kcal/mol)**

C=C(C)C=NC(C)=O

bond,radicals formed,enthalpy of homolysis (kcal/mol)
C-C,C=[C]C=NC(C)=O + [CH3] (methyl radical),98.3
C-C,C=[C]C + [CH]=NC(C)=O,104.6
C-N,C=C(C)C=[N] + C[C]=O (acetyl radical),77.9
C-C,C=C(C)C=N[C]=O + [CH3] (methyl radical),66.3
C-H,[CH]=C(C)C=NC(C)=O + [H] (hydrogen atom),113.0
C-H,[CH2]C(=C)C=NC(C)=O + [H] (hydrogen atom),90.7
C-H,C=C(C)[C]=NC(C)=O + [H] (hydrogen atom),99.6
C-H,[CH2]C(=O)N=CC(=C)C + [H] (hydrogen atom),96.8

CSC(Cc1ccc(F)cc1)OC(C)=O

bond,radicals formed,enthalpy of homolysis (kcal/mol)
C-S,[CH3] (methyl radical) + CC(=O)OC([S])Cc1ccc(F)cc1,74.6
C-S,C[S] + CC(=O)O[CH]Cc1ccc(F)cc1,72.6
C-C,CS[CH]OC(C)=O + [CH2]c1ccc(F)cc1,74.6
C-C,[CH2]C(OC(C)=O)SC + Fc1cc[c]cc1,104.5
C-F,CSC(Cc1cc[c]cc1)OC(C)=O + [F] (fluorine atom),126.6
C-O,CS[CH]Cc1ccc(F)cc1 + CC([O])=O,83.5
C-O,CSC([O])Cc1ccc(F)cc1 + C[C]=O (acetyl radical),95.5
C-C,CSC(Cc1ccc(F)cc1)O[C]=O + [CH3] (methyl radical),94.4
C-H,[CH2]SC(Cc1ccc(F)cc1)OC(C)=O + [H] (hydrogen atom),94.7
C-H,CS[C](Cc1ccc(F)cc1)OC(C)=O + [H] (hydrogen atom),96.0
C-H,CSC([CH]c1ccc(F)cc1)OC(C)=O + [H] (hydrogen atom),89.8
C-H,CSC(Cc1[c]cc(F)cc1)OC(C)=O + [H] (hydrogen atom),113.0
C-H,CSC(Cc1c[c]c(F)cc1)OC(C)=O + [H] (hydrogen atom),115.2
C-H,[CH2]C(=O)OC(Cc1ccc(F)cc1)SC + [H] (hydrogen atom),98.8

CC(=O)C1C=CC=CC1=O

bond,radicals formed,enthalpy of homolysis (kcal/mol)
C-C,[CH3] (methyl radical) + O=[C]C1C=CC=CC1=O,86.0
C-C,C[C]=O (acetyl radical) + O=C1[CH]C=CC=C1,50.9
C-H,[CH2]C(=O)C1C=CC=CC1=O + [H] (hydrogen atom),96.2
C-H,CC(=O)[C]1C=CC=CC1=O + [H] (hydrogen atom),67.2
C-H,CC(=O)C1[C]=CC=CC1=O + [H] (hydrogen atom),111.0
C-H,CC(=O)C1C=[C]C=CC1=O + [H] (hydrogen atom),112.6
C-H,CC(=O)C1C=C[C]=CC1=O + [H] (hydrogen atom),110.5
C-H,CC(=O)C1C=CC=[C]C1=O + [H] (hydrogen atom),114.1

C#CCNC(=O)CC(C)(C)C

bond,radicals formed,enthalpy of homolysis (kcal/mol)
C-C,[C]#C + [CH2]NC(=O)CC(C)(C)C,116.1
C-N,C#C[CH2] + CC(C)(C)CC([NH])=O,82.6
C-N,C#CC[NH] + CC(C)(C)C[C]=O,95.9
C-C,C#CCN[C]=O + [CH2]C(C)(C)C,88.4
C-C,C#CCNC([CH2])=O + C[C](C)C (tert-butyl radical),83.2
C-C,C#CCNC(=O)C[C](C)C + [CH3] (methyl radical),86.8
C-H,[C]#CCNC(=O)CC(C)(C)C + [H] (hydrogen atom),133.3
C-H,C#C[CH]NC(=O)CC(C)(C)C + [H] (hydrogen atom),81.9
N-H,C#CC[N]C(=O)CC(C)(C)C + [H] (hydrogen atom),108.6
C-H,C#CCNC(=O)[CH]C(C)(C)C + [H] (hydrogen atom),95.1
C-H,C#CCNC(=O)CC([CH2])(C)C + [H] (hydrogen atom),102.0

COCNC(=O)C(N)O

bond,radicals formed,enthalpy of homolysis (kcal/mol)
C-O,[CH3] (methyl radical) + NC(O)C(=O)NC[O],84.7
C-O,C[O] (methoxy radical) + [CH2]NC(=O)C(N)O,82.3
C-N,[CH2]OC + [NH]C(=O)C(N)O,100.2
C-N,COC[NH] + NC(O)[C]=O,103.7
C-C,COCN[C]=O + N[CH]O,87.4
C-N,COCNC(=O)[CH]O + [NH2] (amino radical),79.7
C-O,COCNC(=O)[CH]N + [OH] (hydroxyl radical),92.3
C-H,[CH2]OCNC(=O)C(N)O + [H] (hydrogen atom),96.8
C-H,CO[CH]NC(=O)C(N)O + [H] (hydrogen atom),94.6
N-H,COC[N]C(=O)C(N)O + [H] (hydrogen atom),112.1
C-H,COCNC(=O)[C](N)O + [H] (hydrogen atom),84.5
N-H,COCNC(=O)C([NH])O + [H] (hydrogen atom),102.4
O-H,COCNC(=O)C(N)[O] + [H] (hydrogen atom),108.5

CCc1nc(C(=O)O)c[nH]1

bond,radicals formed,enthalpy of homolysis (kcal/mol)
C-C,[CH3] (methyl radical) + [CH2]c1nc(C(=O)O)c[nH]1,78.4
C-C,[CH2]C (ethyl radical) + O=C(O)c1c[nH][c]n1,110.3
C-C,CCc1n[c]c[nH]1 + O=[C]O,113.6
C-O,CCc1nc([C]=O)c[nH]1 + [OH] (hydroxyl radical),110.7
C-H,[CH2]Cc1nc(C(=O)O)c[nH]1 + [H] (hydrogen atom),101.3
C-H,C[CH]c1nc(C(=O)O)c[nH]1 + [H] (hydrogen atom),87.3
O-H,CCc1nc(C([O])=O)c[nH]1 + [H] (hydrogen atom),111.3
C-H,CCc1nc(C(=O)O)[c][nH]1 + [H] (hydrogen atom),122.3
N-H,CCC1=NC(C(=O)O)=C[N]1 + [H] (hydrogen atom),96.7

CPc1ccc(N)cc1

bond,radicals formed,enthalpy of homolysis (kcal/mol)
C-P,[CH3] (methyl radical) + Nc1ccc([PH])cc1,67.6
C-P,C[PH] + Nc1cc[c]cc1,85.8
C-N,CPc1cc[c]cc1 + [NH2] (amino radical),104.7
C-H,[CH2]Pc1ccc(N)cc1 + [H] (hydrogen atom),97.3
P-H,C[P]c1ccc(N)cc1 + [H] (hydrogen atom),75.9
C-H,CPc1[c]cc(N)cc1 + [H] (hydrogen atom),111.7
C-H,CPc1c[c]c(N)cc1 + [H] (hydrogen atom),112.8
N-H,CPc1ccc([NH])cc1 + [H] (hydrogen atom),91.0

COc1ccc(CC(=O)SCN)cc1

bond,radicals formed,enthalpy of homolysis (kcal/mol)
C-O,[CH3] (methyl radical) + NCSC(=O)Cc1ccc([O])cc1,64.5
C-O,C[O] (methoxy radical) + NCSC(=O)Cc1cc[c]cc1,101.9
C-C,COc1cc[c]cc1 + [CH2]C(=O)SCN,98.5
C-C,[CH2]c1ccc(OC)cc1 + NCS[C]=O,70.6
C-S,COc1ccc(C[C]=O)cc1 + NC[S],77.4
C-S,COc1ccc(CC(=O)[S])cc1 + [CH2]N,71.4
C-N,[CH2]SC(=O)Cc1ccc(OC)cc1 + [NH2] (amino radical),82.7
C-H,[CH2]Oc1ccc(CC(=O)SCN)cc1 + [H] (hydrogen atom),97.6
C-H,COc1[c]cc(CC(=O)SCN)cc1 + [H] (hydrogen atom),112.5
C-H,COc1c[c]c(CC(=O)SCN)cc1 + [H] (hydrogen atom),112.9
C-H,COc1ccc([CH]C(=O)SCN)cc1 + [H] (hydrogen atom),81.9
C-H,COc1ccc(CC(=O)S[CH]N)cc1 + [H] (hydrogen atom),91.7
N-H,COc1ccc(CC(=O)SC[NH])cc1 + [H] (hydrogen atom),102.5